Conformers of C[Si](C)(C)C/C(O)=C\O (calculated, isolated molecules, atoms numbered as in the SMILES, hydrogens last, from a machine-learned potential, ±0.1 kcal/mol)

conformer: shape | energy above the lowest (kcal/mol)
1: C1-Si2-C5-C6 60°; Si2-C5-C6-O7 -82°; C5-C6-O7-H21 178°; C6-C8-O9-H23 134° | 0.00
2: C1-Si2-C5-C6 57°; Si2-C5-C6-O7 -83°; C5-C6-O7-H21 178°; C6-C8-O9-H23 134° | 0.01
3: C1-Si2-C5-C6 -51°; Si2-C5-C6-O7 88°; C5-C6-O7-H21 -177°; C6-C8-O9-H23 13° | 0.15
4: C1-Si2-C5-C6 -66°; Si2-C5-C6-O7 -82°; C5-C6-O7-H21 -50°; C6-C8-O9-H23 -8° | 1.07
5: C1-Si2-C5-C6 55°; Si2-C5-C6-O7 -166°; C5-C6-O7-H21 -21°; C6-C8-O9-H23 -153° | 3.48